## Heats of reaction (computed, gas phase, 298.15 K, ±4 kJ/mol)

reaction: ΔH (kJ/mol)
C#Cc1cccc2cc(S(C)(=O)=O)[nH]c12 + [H][H] → C=Cc1cccc2cc(S(C)(=O)=O)[nH]c12: -167
C#Cc1cccc2cc(SC)[nH]c12 + O[N+](=O)[O-] → C#Cc1cc([N+](=O)[O-])cc2cc(SC)[nH]c12 + O: -131
C=Cc1cc2cccc(-c3ccccc3)c2[nH]1 + ClCl → C=Cc1cc2cccc(-c3ccccc3Cl)c2[nH]1 + Cl: -119
C=Cc1cc2cccc(C#N)c2[nH]1 + ClCl → C=Cc1[nH]c2c(C#N)cccc2c1Cl + Cl: -115